**Reaction enthalpies from bond strengths, computed (isolated molecules, 298.15 K, bond dissociation enthalpies in kJ/mol, machine-learned potential, ±2 kJ/mol)**

NCc1cc2ccccc2o1 + bromine, BrBr -> Brc1cc2ccccc2o1 + NCBr
Broken: C-C in NCc1cc2ccccc2o1 439.5, Br-Br in bromine, BrBr 192.5
Formed: C-Br in Brc1cc2ccccc2o1 359.8, C-Br in NCBr 285.1
ΔH = 632.0 - 644.9 = -12.9 kJ/mol